## Geometry (computed, isolated molecules, Å, at the energy minimum)

### C[C@@H](c1nc(NCc2ccnnn2)ns1)[C@@H]1CC[C@@H]2NCC[C@H]2C1, C16H23N7S

47
C[C@@H](c1nc(NCc2ccnnn2)ns1)[C@@H]1CC[C@@H]2NCC[C@H]2C1 C16H23N7S
C -0.88 -0.11 2.53
C 0.19 -0.12 1.44
C -0.29 -0.97 0.30
N -1.35 -0.69 -0.42
C -1.49 -1.68 -1.37
N -2.51 -1.58 -2.26
C -2.80 -2.70 -3.11
C -4.07 -2.49 -3.87
C -4.44 -3.31 -4.92
C -5.64 -3.01 -5.52
N -6.41 -1.99 -5.10
N -6.01 -1.25 -4.10
N -4.86 -1.48 -3.48
N -0.63 -2.68 -1.41
S 0.47 -2.41 -0.21
C 0.54 1.29 0.92
C 1.60 1.25 -0.19
C 3.00 0.88 0.32
C 3.38 1.84 1.42
N 4.67 1.63 2.07
C 4.58 2.41 3.33
C 3.07 2.69 3.59
C 2.36 1.83 2.55
C 0.99 2.24 2.05
H -0.51 0.37 3.44
H -1.76 0.44 2.19
H -1.18 -1.12 2.78
H 1.09 -0.60 1.84
H -3.27 -0.96 -2.04
H -1.98 -2.87 -3.81
H -2.89 -3.63 -2.52
H -3.82 -4.13 -5.26
H -6.04 -3.58 -6.35
H -0.38 1.68 0.49
H 1.29 0.56 -0.98
H 1.65 2.24 -0.64
H 3.02 -0.15 0.70
H 3.72 0.92 -0.50
H 3.39 2.86 1.00
H 4.75 0.65 2.30
H 5.04 1.85 4.14
H 5.13 3.34 3.21
H 2.78 2.46 4.61
H 2.85 3.75 3.41
H 2.32 0.80 2.93
H 0.26 2.27 2.85
H 1.05 3.25 1.64

Rotational constants (GHz): 0.706, 0.072, 0.070

### C[C@@H](c1nc(NCc2ccnnn2)ns1)[C@@H]1CC[C@H]2NCC[C@@H]2C1, C16H23N7S

47
C[C@@H](c1nc(NCc2ccnnn2)ns1)[C@@H]1CC[C@H]2NCC[C@@H]2C1 C16H23N7S
C 2.35 2.07 1.20
C 2.19 0.70 0.52
C 2.18 -0.36 1.58
N 1.15 -0.59 2.36
C 1.47 -1.61 3.21
N 0.50 -2.06 4.06
C -0.72 -1.29 4.22
C -1.60 -1.35 3.00
C -1.54 -2.38 2.07
C -2.40 -2.25 1.00
N -3.24 -1.21 0.88
N -3.26 -0.28 1.82
N -2.45 -0.34 2.86
N 2.66 -2.16 3.16
S 3.49 -1.39 1.96
C 0.91 0.60 -0.34
C 0.80 -0.79 -0.98
C -0.43 -0.95 -1.87
C -0.43 0.15 -2.90
N -1.56 0.20 -3.82
C -1.54 1.57 -4.37
C -0.64 2.44 -3.44
C -0.40 1.52 -2.24
C 0.85 1.71 -1.40
H 2.50 2.85 0.47
H 1.45 2.30 1.78
H 3.20 2.06 1.88
H 3.06 0.53 -0.12
H 0.82 -2.61 4.84
H -1.27 -1.71 5.07
H -0.53 -0.24 4.44
H -0.85 -3.20 2.17
H -2.44 -2.97 0.20
H 0.06 0.73 0.34
H 0.79 -1.55 -0.20
H 1.70 -0.97 -1.58
H -1.34 -0.86 -1.27
H -0.44 -1.93 -2.34
H 0.48 0.05 -3.51
H -2.41 0.09 -3.26
H -2.55 1.96 -4.44
H -1.13 1.55 -5.38
H -1.11 3.38 -3.16
H 0.31 2.66 -3.93
H -1.27 1.57 -1.58
H 1.74 1.65 -2.04
H 0.85 2.69 -0.93

Rotational constants (GHz): 0.307, 0.170, 0.127

### CSc1nncc(CNC(=O)c2ncc[nH]2)n1, C9H10N6OS

27
CSc1nncc(CNC(=O)c2ncc[nH]2)n1 C9H10N6OS
C -3.30 -1.01 -4.38
S -2.68 -2.04 -3.04
C -1.25 -1.16 -2.58
N -0.92 -0.05 -3.25
N 0.19 0.60 -2.88
C 0.90 0.12 -1.87
C 0.52 -1.05 -1.20
C 1.30 -1.58 -0.02
N 0.96 -0.87 1.19
C 1.56 0.29 1.52
O 2.48 0.80 0.89
C 1.02 0.93 2.74
N 0.02 0.50 3.48
C -0.12 1.44 4.46
C 0.81 2.44 4.31
N 1.53 2.09 3.20
N -0.57 -1.71 -1.56
H -2.57 -0.96 -5.19
H -3.51 -0.01 -4.02
H -4.21 -1.49 -4.72
H 1.78 0.67 -1.59
H 1.07 -2.63 0.11
H 2.37 -1.45 -0.19
H 0.16 -1.14 1.74
H -0.87 1.35 5.23
H 1.02 3.33 4.87
H 2.29 2.58 2.76

Rotational constants (GHz): 0.963, 0.179, 0.171

### CC(C)(C)c1ccc([Si](C)(C)C)c(S(C)(=O)=O)c1, C14H24O2SSi

42
CC(C)(C)c1ccc([Si](C)(C)C)c(S(C)(=O)=O)c1 C14H24O2SSi
C -2.86 -3.23 -0.26
C -2.66 -1.86 -0.90
C -2.60 -2.03 -2.42
C -3.86 -0.97 -0.54
C -1.39 -1.18 -0.42
C -0.52 -1.76 0.50
C 0.65 -1.10 0.91
C 1.03 0.16 0.43
Si 2.71 0.81 1.04
C 3.21 -0.30 2.47
C 4.01 0.63 -0.27
C 2.64 2.54 1.75
C 0.12 0.72 -0.49
S 0.37 2.32 -1.20
C -0.35 3.41 -0.01
O -0.41 2.42 -2.40
O 1.78 2.59 -1.24
C -1.04 0.08 -0.91
H -2.94 -3.16 0.82
H -3.79 -3.67 -0.64
H -2.05 -3.91 -0.51
H -2.50 -1.07 -2.93
H -1.76 -2.66 -2.70
H -3.52 -2.50 -2.78
H -3.93 -0.84 0.54
H -3.79 0.01 -1.00
H -4.79 -1.44 -0.88
H -0.73 -2.73 0.92
H 1.28 -1.61 1.62
H 2.46 -0.32 3.26
H 4.13 0.10 2.91
H 3.41 -1.32 2.17
H 4.99 0.88 0.14
H 3.81 1.27 -1.13
H 4.06 -0.41 -0.62
H 2.52 3.30 0.99
H 3.59 2.73 2.27
H 1.85 2.63 2.50
H -0.21 4.42 -0.39
H 0.15 3.28 0.95
H -1.41 3.18 0.07
H -1.66 0.58 -1.64

Rotational constants (GHz): 0.518, 0.243, 0.190

### FC(F)[C@@H]1CCSC1, C5H8F2S

16
FC(F)[C@@H]1CCSC1 C5H8F2S
F 1.19 1.73 -1.69
C 0.49 1.43 -0.56
F -0.41 2.44 -0.38
C -0.24 0.12 -0.74
C -1.11 -0.21 0.47
C -0.18 -0.60 1.61
S 1.23 -1.47 0.85
C 0.75 -1.03 -0.86
H 1.18 1.44 0.27
H -0.84 0.21 -1.65
H -1.75 -1.06 0.21
H -1.76 0.62 0.74
H 0.18 0.28 2.14
H -0.67 -1.25 2.33
H 0.29 -1.89 -1.34
H 1.65 -0.76 -1.41

Rotational constants (GHz): 2.917, 1.243, 1.039

### CNc1ccc(CCC(C)(C)c2c[nH]cc2NOC(C)C)cc1, C19H29N3O

52
CNc1ccc(CCC(C)(C)c2c[nH]cc2NOC(C)C)cc1 C19H29N3O
C -3.14 5.14 -1.91
N -3.91 3.93 -1.73
C -3.25 2.71 -1.58
C -3.94 1.61 -1.07
C -3.32 0.38 -0.95
C -1.99 0.19 -1.33
C -1.30 -1.13 -1.13
C -0.98 -1.38 0.35
C -0.06 -2.58 0.62
C -0.77 -3.88 0.23
C 0.22 -2.62 2.13
C 1.25 -2.46 -0.13
C 1.95 -3.51 -0.68
N 3.11 -3.04 -1.24
C 3.19 -1.69 -1.06
C 2.06 -1.29 -0.38
N 1.84 0.08 -0.07
O 1.76 0.24 1.37
C 2.97 0.82 1.84
C 2.94 0.65 3.34
C 3.07 2.28 1.42
C -1.31 1.29 -1.85
C -1.92 2.54 -1.97
H -3.82 5.99 -1.87
H -2.67 5.14 -2.90
H -2.36 5.27 -1.16
H -4.68 4.03 -1.09
H -4.98 1.72 -0.78
H -3.88 -0.46 -0.55
H -0.38 -1.15 -1.72
H -1.93 -1.94 -1.51
H -0.54 -0.48 0.78
H -1.91 -1.54 0.89
H -1.74 -3.93 0.74
H -0.19 -4.75 0.53
H -0.94 -3.94 -0.84
H 0.85 -3.47 2.38
H 0.73 -1.71 2.45
H -0.72 -2.71 2.68
H 1.70 -4.56 -0.73
H 3.79 -3.60 -1.71
H 4.00 -1.10 -1.42
H 0.92 0.37 -0.37
H 3.80 0.25 1.41
H 2.06 1.16 3.75
H 3.83 1.09 3.79
H 2.89 -0.40 3.61
H 2.26 2.85 1.87
H 4.02 2.70 1.75
H 3.01 2.36 0.34
H -0.28 1.18 -2.17
H -1.35 3.37 -2.37

Rotational constants (GHz): 0.336, 0.149, 0.123